# Torsional energies, calculated (gas phase, the rest relaxed at each angle, atoms numbered as in the SMILES, hydrogens last, machine-learned potential, ±0.004 eV)

## O=C1OCC[C@@H]1CO

C5-C6-C7-O8 angle (degrees),energy (eV)
0,0.192
30,0.144
60,0.036
90,0.093
120,0.223
150,0.210
180,0.167
210,0.229
240,0.299
270,0.175
300,0.005
330,0.054

## OCS

H4-O1-C2-S3 angle (degrees),energy (eV)
0,0.058
30,0.015
60,0.002
90,0.058
120,0.127
150,0.137
180,0.128
210,0.137
240,0.127
270,0.058
300,0.002
330,0.015